## Calculated conformers (isolated molecules, atoms numbered as in the SMILES, hydrogens last, from a machine-learned potential, ±0.4 kJ/mol)

### O=S(=O)(N[C@]12CCC[C@H]1CCS2)[C@@H]1CCSCS1

conformer: shape | relative energy (kJ/mol)
- 1: O1-S2-N4-C5 -34°; S2-N4-C5-C6 -175°; O1-S2-C13-C14 -66° | 0.0
- 2: O1-S2-N4-C5 125°; S2-N4-C5-C6 65°; O1-S2-C13-C14 -61° | 6.5
- 3: O1-S2-N4-C5 18°; S2-N4-C5-C6 54°; O1-S2-C13-C14 -170° | 6.9
- 4: O1-S2-N4-C5 17°; S2-N4-C5-C6 57°; O1-S2-C13-C14 -176° | 8.6
- 5: O1-S2-N4-C5 -173°; S2-N4-C5-C6 -52°; O1-S2-C13-C14 -40°; S2 on C13 equatorial | 9.9

### O=S(=O)(N[C@]12CCC[C@@H]1CCS2)[C@H]1CCSCS1

- 1: O1-S2-N4-C5 46°; S2-N4-C5-C6 -69°; O1-S2-C13-C14 67° | 0.0
- 2: O1-S2-N4-C5 170°; S2-N4-C5-C6 -74°; O1-S2-C13-C14 -69°; S2 on C13 equatorial | 1.3
- 3: O1-S2-N4-C5 152°; S2-N4-C5-C6 -75°; O1-S2-C13-C14 -60°; S2 on C13 equatorial | 4.6
- 4: O1-S2-N4-C5 148°; S2-N4-C5-C6 -75°; O1-S2-C13-C14 -57° | 15.1
- 5: O1-S2-N4-C5 -117°; S2-N4-C5-C6 -79°; O1-S2-C13-C14 58° | 17.1

### O=S(=O)(N[C@]12CCC[C@@H]1CCS2)[C@@H]1CCSCS1

- 1: O1-S2-N4-C5 179°; S2-N4-C5-C6 -144°; O1-S2-C13-C14 55°; S2 on C13 equatorial | 0.0
- 2: O1-S2-N4-C5 -178°; S2-N4-C5-C6 -143°; O1-S2-C13-C14 67° | 0.7
- 3: O1-S2-N4-C5 -143°; S2-N4-C5-C6 -64°; O1-S2-C13-C14 64°; S2 on C13 equatorial | 4.8
- 4: O1-S2-N4-C5 62°; S2-N4-C5-C6 -44°; O1-S2-C13-C14 169°; S2 on C13 equatorial | 5.9
- 5: O1-S2-N4-C5 121°; S2-N4-C5-C6 -64°; O1-S2-C13-C14 179°; S2 on C13 equatorial | 7.8

### CP(C)O[C@H]1CCSC1

- 1: C1-P2-O4-C5 -146°; P2-O4-C5-C6 179° | 0.0
- 2: C1-P2-O4-C5 144°; P2-O4-C5-C6 76° | 1.8
- 3: C1-P2-O4-C5 109°; P2-O4-C5-C6 163° | 4.3
- 4: C1-P2-O4-C5 -51°; P2-O4-C5-C6 123° | 9.4

### NC/N=C/C=C/C=O

- 1: H9-N1-C2-N3 60°; N1-C2-N3-C4 -126°; N3-C4-C5-C6 179°; C5-C6-C7-O8 -179° | 0.0
- 2: H9-N1-C2-N3 60°; N1-C2-N3-C4 -126°; N3-C4-C5-C6 179°; C5-C6-C7-O8 -2° | 9.1
- 3: H9-N1-C2-N3 175°; N1-C2-N3-C4 122°; N3-C4-C5-C6 -179°; C5-C6-C7-O8 -180° | 9.9
- 4: H9-N1-C2-N3 59°; N1-C2-N3-C4 -124°; N3-C4-C5-C6 0°; C5-C6-C7-O8 -180° | 10.6

### NC/N=C/C=C\C=O

- 1: H9-N1-C2-N3 -57°; N1-C2-N3-C4 -126°; N3-C4-C5-C6 179°; C5-C6-C7-O8 180° | 0.0
- 2: H9-N1-C2-N3 -176°; N1-C2-N3-C4 -123°; N3-C4-C5-C6 179°; C5-C6-C7-O8 179° | 9.9
- 3: H9-N1-C2-N3 -59°; N1-C2-N3-C4 124°; N3-C4-C5-C6 2°; C5-C6-C7-O8 179° | 10.1
- 4: H9-N1-C2-N3 -177°; N1-C2-N3-C4 -127°; N3-C4-C5-C6 179°; C5-C6-C7-O8 -4° | 12.3